Bonds broken and formed, calculated (gas phase, 298.15 K, bond dissociation enthalpies in kcal/mol, machine-learned potential, ±0.6 kcal/mol)

C=CCC#CCc1ccccc1 + CCl → C=C(C)CC#CCc1ccccc1 + Cl; broken C-H in C=CCC#CCc1ccccc1 109.0, C-Cl in CCl 83.6; formed C-C in C=C(C)CC#CCc1ccccc1 100.4, H-Cl in Cl 103.0; ΔH 192.6 - 203.4 = -10.8 kcal/mol